# Calculated bonds broken and formed (isolated molecules, 298.15 K, bond dissociation enthalpies in kJ/mol, machine-learned potential, ±2 kJ/mol)

C#CC=CC + water, O → CC=CO + acetylene, C#C: ΔH 65.8 kJ/mol
  broken: C-C in C#CC=CC 581.7, O-H in water, O 496.4
  formed: C-O in CC=CO 455.1, C-H in acetylene, C#C 557.2

C#CC=CCC(=O)OC + hydrogen peroxide, OO → C#CC=C(O)CC(=O)OC + water, O: ΔH -301.0 kJ/mol
  broken: C-H in C#CC=CCC(=O)OC 466.9, O-O in hydrogen peroxide, OO 209.5
  formed: C-O in C#CC=C(O)CC(=O)OC 481.0, H-O in water, O 496.4

C#CC=CCC(C)=O + hydrogen bromide, Br → bromoacetylene, C#CBr + C=CCC(C)=O: ΔH 84.2 kJ/mol
  broken: C-C in C#CC=CCC(C)=O 582.0, Br-H in hydrogen bromide, Br 364.7
  formed: C-Br in bromoacetylene, C#CBr 398.6, C-H in C=CCC(C)=O 463.9

C#CC=CCN + ammonia, N → hydrazine, NN + C#CC=CC: ΔH 104.2 kJ/mol
  broken: N-C in C#CC=CCN 279.7, N-H in ammonia, N 448.6
  formed: N-N in hydrazine, NN 273.5, C-H in C#CC=CC 350.6

C#CC=CCOC(C)=O + hydrogen peroxide, OO → C#CC=CC(O)OC(C)=O + water, O: ΔH -299.5 kJ/mol
  broken: C-H in C#CC=CCOC(C)=O 331.4, O-O in hydrogen peroxide, OO 209.5
  formed: C-O in C#CC=CC(O)OC(C)=O 344.0, H-O in water, O 496.4